Vibrations, calculated (isolated molecules, harmonic):

c1cnc2c[nH]nc2c1, C6H5N3:

Vibrational wavenumbers, cm⁻¹: 218, 257, 434, 439, 552, 585, 622, 632, 688, 750, 770, 803, 817, 923, 944, 958, 994, 1024, 1066, 1140, 1198, 1242, 1321, 1360, 1403, 1420, 1427, 1511, 1567, 1582, 1658, 3166, 3198, 3214, 3283, 3666
Zero-point energy: 2.903 eV
Entropy at 298.15 K (vibrations below 60 cm^-1 counted as 60): 324.4 J/(mol K)
Rotational constants (GHz): 4.004, 1.727, 1.207

C#C[C@H]1CN[C@H](C(=O)N(C(=O)CC(=O)OC)c2ncc(Br)s2)C1, C14H14BrN3O4S:

Vibrational wavenumbers, cm⁻¹: 18, 29, 35, 43, 57, 76, 85, 100, 113, 116, 135, 147, 158, 176, 195, 207, 214, 241, 258, 298, 304, 310, 338, 348, 385, 415, 427, 470, 485, 519, 527, 560, 577, 590, 628, 646, 652, 659, 692, 700, 738, 751, 772, 800, 809, 843, 867, 882, 896, 938, 948, 959, 969, 985, 1020, 1050, 1063, 1079, 1097, 1135, 1154, 1185, 1194, 1209, 1215, 1220, 1222, 1265, 1278, 1287, 1303, 1312, 1329, 1352, 1355, 1376, 1382, 1394, 1455, 1470, 1482, 1491, 1497, 1503, 1505, 1513, 1546, 1733, 1764, 1774, 2171, 3023, 3065, 3067, 3075, 3091, 3091, 3126, 3151, 3152, 3156, 3186, 3241, 3460, 3559
Zero-point energy: 7.434 eV
Entropy at 298.15 K (vibrations below 60 cm^-1 counted as 60): 663.7 J/(mol K)
Rotational constants (GHz): 0.417, 0.106, 0.098

C#C[C@H]1CN[C@@H](C(=O)N(C(=O)CC(=O)OC)c2ncc(Br)s2)C1, C14H14BrN3O4S:

Vibrational wavenumbers, cm⁻¹: 17, 25, 32, 40, 70, 77, 79, 89, 105, 130, 132, 148, 154, 164, 185, 200, 222, 232, 251, 267, 295, 305, 331, 334, 384, 422, 444, 470, 497, 511, 521, 534, 563, 575, 620, 629, 639, 654, 656, 683, 697, 742, 753, 785, 832, 866, 881, 897, 907, 938, 954, 968, 1015, 1020, 1030, 1047, 1064, 1078, 1092, 1117, 1149, 1175, 1185, 1208, 1221, 1222, 1253, 1269, 1280, 1307, 1310, 1325, 1335, 1344, 1355, 1360, 1387, 1404, 1433, 1468, 1482, 1497, 1498, 1502, 1506, 1518, 1546, 1730, 1778, 1790, 2178, 3031, 3043, 3055, 3067, 3073, 3092, 3137, 3148, 3150, 3161, 3185, 3242, 3462, 3584
Zero-point energy: 7.427 eV
Entropy at 298.15 K (vibrations below 60 cm^-1 counted as 60): 669.3 J/(mol K)
Rotational constants (GHz): 0.344, 0.098, 0.083

C=CO[C@H](/C=C/[S@](C)=O)CO, C7H12O3S:

Vibrational wavenumbers, cm⁻¹: 38, 50, 66, 105, 107, 124, 146, 211, 226, 232, 300, 315, 341, 382, 396, 459, 516, 570, 692, 697, 699, 786, 807, 854, 901, 929, 953, 966, 975, 980, 988, 1051, 1110, 1119, 1149, 1205, 1211, 1254, 1303, 1322, 1331, 1343, 1372, 1403, 1430, 1440, 1454, 1471, 1505, 1686, 1699, 3002, 3033, 3043, 3115, 3150, 3151, 3161, 3164, 3178, 3189, 3277, 3824
Zero-point energy: 5.019 eV
Entropy at 298.15 K (vibrations below 60 cm^-1 counted as 60): 480.8 J/(mol K)
Rotational constants (GHz): 1.254, 0.550, 0.457

C=CO[C@H](/C=C/[S@@](C)=O)CO, C7H12O3S:

Vibrational wavenumbers, cm⁻¹: 38, 50, 78, 99, 104, 132, 166, 202, 228, 230, 269, 305, 359, 396, 431, 463, 519, 521, 640, 695, 705, 784, 815, 847, 856, 952, 969, 977, 977, 989, 1014, 1091, 1108, 1120, 1152, 1202, 1213, 1255, 1287, 1310, 1330, 1341, 1381, 1392, 1434, 1440, 1453, 1472, 1503, 1681, 1698, 3014, 3032, 3044, 3118, 3151, 3153, 3160, 3160, 3177, 3188, 3276, 3824
Zero-point energy: 5.019 eV
Entropy at 298.15 K (vibrations below 60 cm^-1 counted as 60): 479.9 J/(mol K)
Rotational constants (GHz): 1.364, 0.514, 0.393